Conformers (calculated, isolated molecules, atoms numbered as in the SMILES, hydrogens last, ±0.1 kcal/mol):

CN[C@@H]1OC[C@@](C)(C(=O)O)[C@H]2CCCS[C@]12C#Cc1ccccc1

conformer: shape | ΔE (kcal/mol)
- 1: C1-N2-C3-O4 -70°; C5-C6-C8-O9 -8°; C6-C8-O10-H35 178°; N2 on C3 axial; C7 on C6 equatorial; C8 on C6 axial; C12 on C11 equatorial; S15 on C16 equatorial; C17 on C16 axial; C6 on C11 equatorial; C17 on C16 axial; C3 on C16 equatorial | 0.00
- 2: C1-N2-C3-O4 -52°; C5-C6-C8-O9 -8°; C6-C8-O10-H35 178°; N2 on C3 axial; C7 on C6 equatorial; C8 on C6 axial; C12 on C11 equatorial; S15 on C16 equatorial; C17 on C16 axial; C6 on C11 equatorial; C17 on C16 axial; C3 on C16 equatorial | 1.52
- 3: C1-N2-C3-O4 -53°; C5-C6-C8-O9 -176°; C6-C8-O10-H35 -179°; N2 on C3 axial; C7 on C6 equatorial; C8 on C6 axial; C12 on C11 equatorial; S15 on C16 equatorial; C17 on C16 axial; C6 on C11 equatorial; C17 on C16 axial; C3 on C16 equatorial | 1.90
- 4: C1-N2-C3-O4 -63°; C5-C6-C8-O9 21°; C6-C8-O10-H35 179° | 4.17
- 5: C1-N2-C3-O4 -138°; C5-C6-C8-O9 -176°; C6-C8-O10-H35 -179°; N2 on C3 axial; C7 on C6 equatorial; C8 on C6 axial; C12 on C11 equatorial; S15 on C16 equatorial; C17 on C16 axial; C6 on C11 equatorial; C17 on C16 axial; C3 on C16 equatorial | 5.34

CN[C@@H]1OC[C@](C)(C(=O)O)[C@@H]2CCCS[C@@]12C#Cc1ccccc1

- 1: C1-N2-C3-O4 -60°; C5-C6-C8-O9 160°; C6-C8-O10-H35 -16°; N2 on C3 equatorial; C7 on C6 equatorial; C8 on C6 axial; C12 on C11 equatorial; S15 on C16 equatorial; C17 on C16 axial; C6 on C11 equatorial; C17 on C16 axial; C3 on C16 equatorial; hydrogen bond O10-H···O4 1.84 Å | 0.00
- 2: C1-N2-C3-O4 -61°; C5-C6-C8-O9 9°; C6-C8-O10-H35 -179°; N2 on C3 equatorial; C7 on C6 equatorial; C8 on C6 axial; C12 on C11 equatorial; S15 on C16 equatorial; C17 on C16 axial; C6 on C11 equatorial; C17 on C16 axial; C3 on C16 equatorial | 1.54
- 3: C1-N2-C3-O4 -55°; C5-C6-C8-O9 -21°; C6-C8-O10-H35 -179° | 5.43
- 4: C1-N2-C3-O4 74°; C5-C6-C8-O9 161°; C6-C8-O10-H35 -17°; N2 on C3 equatorial; C7 on C6 equatorial; C8 on C6 axial; C12 on C11 equatorial; S15 on C16 equatorial; C17 on C16 axial; C6 on C11 equatorial; C17 on C16 axial; C3 on C16 equatorial; hydrogen bond O10-H···O4 1.88 Å | 5.55